Isomers, computed (isolated molecules, 298.15 K, machine-learned potential, ±0.013 eV)

C12H12F3N5OS

isomer	enthalpy above the lowest of these (eV)
CN(CC(F)(F)F)c1ncncc1N(O)/C=C\c1cscn1	0.000
CN(CC(F)(F)F)c1ncncc1N(O)/C=C/c1cscn1	0.080

C6H13NO3S

isomer	enthalpy above the lowest of these (eV)
CC(=O)O[C@H](CN)C[S@](C)=O	0.000
CC(=O)O[C@H](CN)C[S@@](C)=O	0.003

C15H16N2O4S

isomer	enthalpy above the lowest of these (eV)
COC(=O)/C(=C/c1nncs1)c1cc(CCO)ccc1OC	0.000
COC(=O)/C(=C\c1nncs1)c1cc(CCO)ccc1OC	0.146

C14H15NO2

isomer	enthalpy above the lowest of these (eV)
COc1ccc([C@H]2CC[C@H](CC#N)C2=O)cc1	0.000
COc1ccc([C@H]2CC[C@@H](CC#N)C2=O)cc1	0.018